# Calculated conformers of NS(=O)(=O)/C(CSc1nnsc1S)=N/OCO[C@@H]1CNC[C@H]1C=O (gas phase, atoms numbered as in the SMILES, hydrogens last, ±0.1 kcal/mol)

conformer: shape | relative energy (kcal/mol)
1: H25-N1-S2-O3 174°; N1-S2-C5-C6 -140°; S2-C5-C6-S7 108°; C5-C6-S7-C8 -62°; C6-S7-C8-N9 83°; hydrogen bond N1-H···O24 2.04 Å | 0.00
2: H25-N1-S2-O3 -50°; N1-S2-C5-C6 -92°; S2-C5-C6-S7 75°; C5-C6-S7-C8 62°; C6-S7-C8-N9 -85° | 3.64
3: H25-N1-S2-O3 -33°; N1-S2-C5-C6 71°; S2-C5-C6-S7 90°; C5-C6-S7-C8 55°; C6-S7-C8-N9 80°; hydrogen bond N1-H···N20 2.16 Å | 4.35
4: H25-N1-S2-O3 176°; N1-S2-C5-C6 93°; S2-C5-C6-S7 -75°; C5-C6-S7-C8 -59°; C6-S7-C8-N9 89° | 4.79
5: H25-N1-S2-O3 22°; N1-S2-C5-C6 144°; S2-C5-C6-S7 79°; C5-C6-S7-C8 69°; C6-S7-C8-N9 -91° | 9.06